Isomers (calculated, isolated molecules, 298.15 K):

C17H18O (±0.012 eV)

isomer,relative enthalpy (eV)
OC/C(=C/c1ccc2ccccc2c1)C1CCC1,0.000
OC/C(=C\c1ccc2ccccc2c1)C1CCC1,0.004

C10H11NO4 (±0.011 eV)

isomer,relative enthalpy (eV)
CC(=O)N[C@H]1COC(=O)[C@H]1c1ccco1,0.000
CC(=O)N[C@H]1COC(=O)[C@@H]1c1ccco1,0.038

C7H8O3 (±0.009 eV)

isomer,relative enthalpy (eV)
C=C/C=C(/C=O)CC(=O)O,0.000
C=C/C=C(\C=O)CC(=O)O,0.089

C12H18N2O (±0.03 eV)

isomer,relative enthalpy (eV)
CC(C)(C)CNC(=O)c1cccc(N)c1,0.000
CC(C)(C)NC(=O)NCc1ccccc1,0.004
CC(C)(C)[C@H](N)NC(=O)c1ccccc1,0.130
CC(C)[C@H](CN)NC(=O)c1ccccc1,0.303
CC[C@H](NC(=O)c1ccccc1)N(C)C,0.778
CN(C)CC(=O)c1cccc(N(C)C)c1,1.914